# Isomers of C16H30N4O2S2, computed (isolated molecules, 298.15 K, ±1.4 kJ/mol)

isomer: enthalpy above the lowest of these (kJ/mol)
- CN(C)[C@@](C)(CSCNO)N1CC[C@@H]2CS[C@H](CO)CC[C@]21C#N: 8.5
- CN(C)[C@@](C)(CSCNO)N1CC[C@H]2CS[C@@H](CO)CC[C@@]21C#N: 26.5
- CN(C)[C@@](C)(CSCNO)N1CC[C@@H]2CS[C@@H](CO)CC[C@]21C#N: 0.0
- CN(C)[C@@](C)(CSCNO)N1CC[C@@H]2CS[C@@H](CO)CC[C@@]21C#N: 5.1